Calculated enthalpies of isomers (gas phase, 298.15 K):

**C8H7N3O (±2 kJ/mol)**

| isomer | enthalpy above the lowest of these (kJ/mol) |
| --- | --- |
| ONc1ccnc2cccnc12 | 164 |
| OCc1cc2cccnc2nn1 | 156 |
| C#Cc1ccnc(NC(C)=O)n1 | 147 |
| [N-]=[N+]=Cc1ccc(C(N)=O)cc1 | 116 |
| CC(=O)Cc1ccnc(C#N)n1 | 84 |
| COc1cc2nccnc2cn1 | 82 |
| CC(=O)Nc1cccnc1C#N | 19 |
| CC(=O)Nc1cc(C#N)ccn1 | 0 |

**C15H18O2 (±3 kJ/mol)**

| isomer | enthalpy above the lowest of these (kJ/mol) |
| --- | --- |
| C=CC[C@@H](/C=C/c1ccc(OC)cc1)OC=C | 271 |
| Cc1ccc([C@@H](O)/C=C/C(=O)C2CCC2)cc1 | 162 |
| Cc1ccc(/C=C/C(=O)OCC2CCC2)cc1 | 106 |
| C=CC[C@@H](C=C)OC(=O)Cc1ccc(C)cc1 | 103 |
| CC(=O)[C@@H]1CCC(=O)[C@H](Cc2ccccc2)C1 | 2 |
| CC(=O)O[C@@H]1CCC=C[C@H]1c1ccc(C)cc1 | 0 |

**C13H21N3O (±1.1 kJ/mol)**

| isomer | enthalpy above the lowest of these (kJ/mol) |
| --- | --- |
| CC(C)[C@@H]1c2cncnc2C[C@@H]1[C@@H](O)N(C)C | 10 |
| CC(C)[C@@H]1c2cncnc2C[C@@H]1[C@H](O)N(C)C | 9 |
| CC(C)[C@@H]1c2cncnc2C[C@H]1[C@H](O)N(C)C | 1 |
| CC(C)[C@@H]1c2cncnc2C[C@H]1[C@@H](O)N(C)C | 0 |

**C10H19NO2 (±1 kJ/mol)**

| isomer | enthalpy above the lowest of these (kJ/mol) |
| --- | --- |
| C1CC[C@@H]2COCCCO[C@H]2NC1 | 6 |
| C1CC[C@@H]2COCCCO[C@@H]2NC1 | 0 |

**C10H11NO2 (±1 kJ/mol)**

| isomer | enthalpy above the lowest of these (kJ/mol) |
| --- | --- |
| C[C@@H]1O[C@@H]1NC(=O)c1ccccc1 | 3 |
| C[C@@H]1O[C@H]1NC(=O)c1ccccc1 | 0 |

**C12H13F4NO4S (±1.3 kJ/mol)**

| isomer | enthalpy above the lowest of these (kJ/mol) |
| --- | --- |
| C[C@@](C[N+](=O)[O-])(c1csc([C@H](C=O)CO)c1C(F)F)C(F)F | 8 |
| C[C@@](C[N+](=O)[O-])(c1csc([C@@H](C=O)CO)c1C(F)F)C(F)F | 0 |

**C8H8ClNO2 (±0.9 kJ/mol)**

| isomer | enthalpy above the lowest of these (kJ/mol) |
| --- | --- |
| C#CC[C@@H]1C(=O)NC(=O)[C@@H]1CCl | 6 |
| C#CC[C@@H]1C(=O)NC(=O)[C@H]1CCl | 0 |

**C9H10OS (±0.9 kJ/mol)**

| isomer | enthalpy above the lowest of these (kJ/mol) |
| --- | --- |
| C=CC/C(O)=C\c1cccs1 | 9 |
| C=CC/C(O)=C/c1cccs1 | 0 |